Enthalpies of isomers (calculated, isolated molecules, 298.15 K):

C15H25NOS (±0.012 eV)

isomer	enthalpy above the lowest of these (eV)
C=C[C@H]1CC[C@H]2[C@@]3(SC1)[C@H](N)CC(C)(C)[C@@]23OC	0.000
C=C[C@H]1CC[C@@H]2[C@]3(SC1)[C@@H](N)CC(C)(C)[C@]23OC	0.034

C10H15N (±0.009 eV)

isomer	enthalpy above the lowest of these (eV)
C#CC/C(=C\N(C)C)C1CC1	0.000
C#CC/C(=C/N(C)C)C1CC1	0.026

C9H12O2S (±0.02 eV)

isomer	enthalpy above the lowest of these (eV)
CC(=O)[C@H](CO)Cc1cccs1	0.000
CC(=O)C[C@H](CO)c1cccs1	0.027
OC[C@H](CS)Oc1ccccc1	0.265
SCOCOCc1ccccc1	0.621
OC[C@H](C[C@H]1CO1)c1cccs1	1.273
C=CCOCOCc1cccs1	1.502

C6H10F3NO (±0.02 eV)

isomer	enthalpy above the lowest of these (eV)
N[C@H]1CC[C@H](C(F)(F)F)CO1	0.000
N[C@H]1CCC[C@@H](C(F)(F)F)O1	0.019
NC[C@H]1C[C@H](C(F)(F)F)CO1	0.374
OCN1CC[C@H](C(F)(F)F)C1	0.421
NC[C@H]1CO[C@H](C(F)(F)F)C1	0.484
CO[C@H]1CCN(C(F)(F)F)C1	0.733
FC(F)(F)N1CCCCCO1	1.825
CON1CC[C@H](C(F)(F)F)C1	1.952

C11H18N4O2S (±0.012 eV)

isomer	enthalpy above the lowest of these (eV)
CC(=O)N[C@H](O[C@H]1CCC[C@@H](C)C1)c1nnsn1	0.000
CC(=O)N[C@H](O[C@@H]1CCC[C@H](C)C1)c1nnsn1	0.013
CC(=O)N[C@H](O[C@@H]1CCC[C@@H](C)C1)c1nnsn1	0.030
CC(=O)N[C@H](O[C@H]1CCC[C@H](C)C1)c1nnsn1	0.041

C12H10ClNO2 (±0.011 eV)

isomer	enthalpy above the lowest of these (eV)
CC#C/C=N\OC(=O)Cc1ccc(Cl)cc1	0.000
CC#C/C=N/OC(=O)Cc1ccc(Cl)cc1	0.048

C8H12O (±0.008 eV)

isomer	enthalpy above the lowest of these (eV)
CC(=O)[C@@H]1[C@H]2CCC[C@H]21	0.000
CC(=O)[C@H]1[C@H]2CCC[C@H]21	0.261

C14H16N2 (±0.011 eV)

isomer	enthalpy above the lowest of these (eV)
C(=C\[C@H]1CCCN1)/c1cccc2c[nH]cc12	0.000
C(=C/[C@H]1CCCN1)/c1cccc2c[nH]cc12	0.066